# Reaction energies, calculated (isolated molecules, 298.15 K, ±0.8 kcal/mol)

| reaction | type | reaction enthalpy (kcal/mol) |
| --- | --- | --- |
| CS(=O)(=O)C(Br)NC(=O)c1ccccc1 + water (O) → CS(=O)(=O)C(N)Br + benzoic acid (O=C(O)c1ccccc1) | hydrolysis of the C(=O)-N bond | 1.4 |
| CS(=O)(=O)C(Br)NC(=O)c1ccccc1 + chlorine (ClCl) → CS(=O)(=O)C(Br)NC(=O)c1ccc(Cl)cc1 + hydrogen chloride (Cl) | chlorination of the aromatic ring | -29.0 |
| Cc1ccc(C2C(=O)NC2P(C)C)cc1 + nitric acid (O[N+](=O)[O-]) → Cc1ccc(C2C(=O)NC2P(C)C)cc1[N+](=O)[O-] + water (O) | nitration of the aromatic ring with nitric acid | -29.0 |
| Cc1ccc(C2C(=O)NC2P(C)C)cc1 + nitric acid (O[N+](=O)[O-]) → Cc1ccc(C2C(=O)NC2P(C)C)c([N+](=O)[O-])c1 + water (O) | nitration of the aromatic ring with nitric acid | -29.1 |
| C=C(CCO)C1CO1 + methane (C) → C=CCCO + methyloxirane (CC1CO1) | exchange of groups with methane | 5.2 |
| C=C(CCO)C1CO1 + methane (C) → C=C(CC)C1CO1 + methanol (CO) | exchange of groups with methane | 6.7 |
| COC(=O)NC(=O)c1nnns1 + water (O) → COC(N)=O + O=C(O)c1nnns1 | hydrolysis of the C(=O)-N bond | -1.5 |
| COC(=O)NC(=O)c1nnns1 + water (O) → methanol (CO) + O=C(O)NC(=O)c1nnns1 | hydrolysis of the C(=O)-O bond | 1.5 |
| O=CC(O)C(O)Cc1ccc(Cl)cc1 + hydroxylamine (NO) → ON=CC(O)C(O)Cc1ccc(Cl)cc1 + water (O) | oxime formation | -11.3 |
| O=CC(O)C(O)Cc1ccc(Cl)cc1 + nitric acid (O[N+](=O)[O-]) → O=CC(O)C(O)Cc1ccc(Cl)c([N+](=O)[O-])c1 + water (O) | nitration of the aromatic ring with nitric acid | -22.0 |
| CN(C)n1ccc(=O)cc1 + nitric acid (O[N+](=O)[O-]) → CN(C)n1ccc(=O)c([N+](=O)[O-])c1 + water (O) | nitration of the aromatic ring with nitric acid | -24.6 |
| CN(C)n1ccc(=O)cc1 + chlorine (ClCl) → CN(C)n1ccc(=O)c(Cl)c1 + hydrogen chloride (Cl) | chlorination of the aromatic ring | -27.4 |
| Cc1ccc(CC(N)(C#N)CCl)cc1 + nitric acid (O[N+](=O)[O-]) → Cc1ccc(CC(N)(C#N)CCl)cc1[N+](=O)[O-] + water (O) | nitration of the aromatic ring with nitric acid | -27.0 |
| Cc1ccc(CC(N)(C#N)CCl)cc1 + water (O) → Cc1ccc(CC(N)(CCl)C(N)=O)cc1 | addition of water to the C≡N bond | -21.9 |
| C1CCC2CCNCCC2NC1 + chlorine (ClCl) → ClC1CNCCC2CCCCNC12 + hydrogen chloride (Cl) | chlorination of a saturated carbon | -31.1 |
| C1CCC2CCNCCC2NC1 + chlorine (ClCl) → ClC1CC2NCCCCC2CCN1 + hydrogen chloride (Cl) | chlorination of a saturated carbon | -35.4 |
| CC(=O)C1CCN(C=O)C(=O)C1 + chlorine (ClCl) → CC(=O)C1CCN(C=O)C(=O)C1Cl + hydrogen chloride (Cl) | chlorination of a saturated carbon | -25.9 |
| CC(=O)C1CCN(C=O)C(=O)C1 + methanol (CO) → COC(C)(O)C1CCN(C=O)C(=O)C1 | addition of methanol to the carbonyl group | -9.1 |
| CS(=O)(=O)CSCN + chlorine (ClCl) → NCSCS(=O)(=O)CCl + hydrogen chloride (Cl) | chlorination of a saturated carbon | -22.7 |
| CS(=O)(=O)CSCN + hydrogen peroxide (OO) → CS(=O)(=O)CS(=O)CN + water (O) | oxidation of the sulfur atom with hydrogen peroxide | -48.9 |
| O=C1NC(c2ccc(C(F)(F)F)cc2)C1Br + chlorine (ClCl) → O=C1NC(Cl)(c2ccc(C(F)(F)F)cc2)C1Br + hydrogen chloride (Cl) | chlorination of a saturated carbon | -29.1 |
| O=C1NC(c2ccc(C(F)(F)F)cc2)C1Br + nitric acid (O[N+](=O)[O-]) → O=C1NC(c2ccc(C(F)(F)F)c([N+](=O)[O-])c2)C1Br + water (O) | nitration of the aromatic ring with nitric acid | -21.0 |